Conformers (calculated, gas phase, atoms numbered as in the SMILES, hydrogens last, from a machine-learned potential, ±0.004 eV)

**C=C[C@@H](CC(N)=O)OC(C)=O**

conformer: shape | relative energy (eV)
1: C1-C2-C3-C4 23°; C2-C3-C4-C5 -94°; C3-C4-C5-N6 -72°; C4-C5-N6-H18 174°; C2-C3-O8-C9 159°; hydrogen bond N6-H···O11 2.24 Å | 0.000
2: C1-C2-C3-C4 120°; C2-C3-C4-C5 76°; C3-C4-C5-N6 106°; C4-C5-N6-H18 3°; C2-C3-O8-C9 169° | 0.048
3: C1-C2-C3-C4 126°; C2-C3-C4-C5 -176°; C3-C4-C5-N6 -141°; C4-C5-N6-H18 12°; C2-C3-O8-C9 85° | 0.050
4: C1-C2-C3-C4 -117°; C2-C3-C4-C5 -67°; C3-C4-C5-N6 168°; C4-C5-N6-H18 9°; C2-C3-O8-C9 159° | 0.053
5: C1-C2-C3-C4 -126°; C2-C3-C4-C5 51°; C3-C4-C5-N6 53°; C4-C5-N6-H18 -171°; C2-C3-O8-C9 151° | 0.059

**C=C[C@@H](COC(F)(F)F)OC(C)=O**

1: C1-C2-C3-C4 128°; C2-C3-C4-O5 -174°; C3-C4-O5-C6 -172°; C4-O5-C6-F7 -59°; C2-C3-O10-C11 88° | 0.000
2: C1-C2-C3-C4 114°; C2-C3-C4-O5 55°; C3-C4-O5-C6 179°; C4-O5-C6-F7 179°; C2-C3-O10-C11 157° | 0.004
3: C1-C2-C3-C4 -124°; C2-C3-C4-O5 58°; C3-C4-O5-C6 168°; C4-O5-C6-F7 58°; C2-C3-O10-C11 157° | 0.022
4: C1-C2-C3-C4 -120°; C2-C3-C4-O5 -63°; C3-C4-O5-C6 177°; C4-O5-C6-F7 -62°; C2-C3-O10-C11 153° | 0.024
5: C1-C2-C3-C4 5°; C2-C3-C4-O5 -72°; C3-C4-O5-C6 177°; C4-O5-C6-F7 59°; C2-C3-O10-C11 152° | 0.063